Conformers, calculated (isolated molecules, atoms numbered as in the SMILES, hydrogens last, machine-learned potential, ±0.4 kJ/mol)

**CC/C=C\CCc1ccccc1**

conformer: shape, relative energy (kJ/mol)
1: C1-C2-C3-C4 119°; C3-C4-C5-C6 -107°; C4-C5-C6-C7 67°; C5-C6-C7-C8 -103°, 0.0
2: C1-C2-C3-C4 -120°; C3-C4-C5-C6 -98°; C4-C5-C6-C7 69°; C5-C6-C7-C8 -94°, 2.7
3: C1-C2-C3-C4 108°; C3-C4-C5-C6 105°; C4-C5-C6-C7 178°; C5-C6-C7-C8 -90°, 6.5
4: C1-C2-C3-C4 108°; C3-C4-C5-C6 -114°; C4-C5-C6-C7 -179°; C5-C6-C7-C8 -92°, 6.6

**CC/C(CF)=N/O**

1: C1-C2-C3-C4 -70°; C2-C3-C4-F5 -9°; C3-N6-O7-H15 -179°, 0.0
2: C1-C2-C3-C4 180°; C2-C3-C4-F5 0°; C3-N6-O7-H15 -180°, 0.1

15
CC/C(CF)=N/O conformer 1, 0.0 kJ/mol
C 0.3427 1.6641 -0.9910
C 1.0406 0.6324 -0.1059
C 0.1579 -0.5380 0.1904
C -1.0361 -0.3940 1.0902
F -1.0337 0.8517 1.6952
N 0.4362 -1.6509 -0.3710
O -0.5206 -2.6276 -0.0167
H 1.0123 2.4954 -1.2036
H 0.0463 1.2153 -1.9382
H -0.5451 2.0624 -0.5038
H 1.9339 0.2516 -0.5975
H 1.3401 1.0975 0.8333
H -1.9610 -0.5000 0.5239
H -1.0177 -1.1545 1.8685
H -0.1959 -3.4055 -0.4738

15
CC/C(CF)=N/O conformer 2, 0.1 kJ/mol
C 1.5803 0.1756 -1.3841
C 0.3359 0.7726 -0.7504
C -0.2956 -0.0949 0.2935
C -1.5295 0.3794 1.0061
F -1.9031 1.6260 0.5357
N 0.2304 -1.2261 0.5625
O -0.5157 -1.8794 1.5685
H 2.3499 -0.0075 -0.6377
H 1.9782 0.8584 -2.1325
H 1.3584 -0.7744 -1.8650
H -0.4199 0.9875 -1.5086
H 0.5605 1.7373 -0.2908
H -2.3545 -0.3125 0.8445
H -1.3460 0.4556 2.0768
H -0.0292 -2.6977 1.6817

**CC/C=C/N(C(=O)C[Si](C)(C)C)c1cc[nH]n1**

1: C1-C2-C3-C4 -118°; C3-C4-N5-C6 -176°; C4-N5-C6-O7 -1°; N5-C6-C8-Si9 -102°; C6-C8-Si9-C10 147°, 0.0
2: C1-C2-C3-C4 -1°; C3-C4-N5-C6 -178°; C4-N5-C6-O7 0°; N5-C6-C8-Si9 -107°; C6-C8-Si9-C10 157°, 1.2
3: C1-C2-C3-C4 -116°; C3-C4-N5-C6 175°; C4-N5-C6-O7 -2°; N5-C6-C8-Si9 -104°; C6-C8-Si9-C10 172°, 2.3
4: C1-C2-C3-C4 -118°; C3-C4-N5-C6 174°; C4-N5-C6-O7 -3°; N5-C6-C8-Si9 -105°; C6-C8-Si9-C10 49°, 2.3
5: C1-C2-C3-C4 1°; C3-C4-N5-C6 175°; C4-N5-C6-O7 -2°; N5-C6-C8-Si9 -105°; C6-C8-Si9-C10 -68°, 3.4

**CC/C=C\N(C(=O)C[Si](C)(C)C)c1cc[nH]n1**

1: C1-C2-C3-C4 -141°; C3-C4-N5-C6 157°; C4-N5-C6-O7 -10°; N5-C6-C8-Si9 -101°; C6-C8-Si9-C10 173°, 0.0
2: C1-C2-C3-C4 -130°; C3-C4-N5-C6 -63°; C4-N5-C6-O7 174°; N5-C6-C8-Si9 -97°; C6-C8-Si9-C10 -71°, 0.5
3: C1-C2-C3-C4 143°; C3-C4-N5-C6 -130°; C4-N5-C6-O7 -172°; N5-C6-C8-Si9 103°; C6-C8-Si9-C10 73°, 2.8
4: C1-C2-C3-C4 138°; C3-C4-N5-C6 -123°; C4-N5-C6-O7 -178°; N5-C6-C8-Si9 -101°; C6-C8-Si9-C10 56°, 4.7
5: C1-C2-C3-C4 -120°; C3-C4-N5-C6 -118°; C4-N5-C6-O7 -175°; N5-C6-C8-Si9 93°; C6-C8-Si9-C10 125°, 5.3

**O=C/N=C/C=C\Br**

1: O1-C2-N3-C4 -180°; N3-C4-C5-C6 -180°, 0.0
2: O1-C2-N3-C4 -48°; N3-C4-C5-C6 -2°, 12.6

11
O=C/N=C/C=C\Br conformer 1, 0.0 kJ/mol
O 0.6193 1.3471 3.2723
C 0.6201 1.1711 2.0875
N -0.0876 0.1098 1.4684
C 0.0420 0.0898 0.1920
C -0.6187 -0.9322 -0.5934
C -0.5491 -1.0515 -1.9231
Br 0.4262 0.0875 -3.0513
H 1.1777 1.8312 1.3954
H 0.6459 0.8308 -0.3399
H -1.2145 -1.6508 -0.0466
H -1.0612 -1.8328 -2.4613

11
O=C/N=C/C=C\Br conformer 2, 12.6 kJ/mol
O 0.8449 1.8687 -2.2082
C 0.0113 1.9147 -1.3385
N -0.0700 1.0132 -0.2637
C -0.0036 -0.2278 -0.5671
C -0.0022 -1.3114 0.4060
C -0.0271 -1.2526 1.7435
Br -0.0664 0.2807 2.8013
H -0.7376 2.7137 -1.2780
H 0.0510 -0.5336 -1.6137
H 0.0229 -2.3091 -0.0137
H -0.0232 -2.1565 2.3320

**O=C/N=C\C=C\Br**

1: O1-C2-N3-C4 66°; N3-C4-C5-C6 178°, 0.0
2: O1-C2-N3-C4 -83°; N3-C4-C5-C6 36°, 10.5

11
O=C/N=C\C=C\Br conformer 1, 0.0 kJ/mol
O -2.5747 -0.0961 0.5325
C -1.8546 0.7901 0.9199
N -0.6054 0.5985 1.5144
C 0.3762 0.1055 0.8648
C 0.3948 -0.2498 -0.5500
C 1.5230 -0.7233 -1.0840
Br 1.6754 -1.2143 -2.8798
H -2.1618 1.8450 0.9214
H 1.3004 -0.0552 1.4152
H -0.5043 -0.1379 -1.1390
H 2.4310 -0.8624 -0.5154

11
O=C/N=C\C=C\Br conformer 2, 10.5 kJ/mol
O -1.0372 -0.7883 -1.9394
C -1.5128 -0.0966 -1.0723
N -1.0010 1.1262 -0.6585
C -0.0517 1.2811 0.1749
C 0.7331 0.2555 0.8774
C 1.0880 -0.9106 0.3322
Br 2.1323 -2.1552 1.2659
H -2.4777 -0.3244 -0.5965
H 0.2055 2.3086 0.4214
H 1.0898 0.5187 1.8651
H 0.8316 -1.2150 -0.6702